**Computed bonds broken and formed (gas phase, 298.15 K, bond dissociation enthalpies in kJ/mol, ±3 kJ/mol)**

CC(=O)Oc1cccc(C(=O)NCS)c1 + [H][H] -> S + CNC(=O)c1cccc(OC(C)=O)c1; broken S-C in CC(=O)Oc1cccc(C(=O)NCS)c1 287.7, H-H in [H][H] 435.4; formed S-H in S 380.5, C-H in CNC(=O)c1cccc(OC(C)=O)c1 388.6; ΔH 723.1 - 769.1 = -46.0 kJ/mol